Conformers of CS(=O)(=O)[C@@H]1CC[C@@H](c2ccccc2)CC1, calculated (gas phase, atoms numbered as in the SMILES, hydrogens last, ±0.004 eV)

| conformer | shape | relative energy (eV) |
| --- | --- | --- |
| 1 | C1-S2-C5-C6 -62°; C7-C8-C9-C10 -117°; S2 on C5 equatorial; C9 on C8 equatorial | 0.000 |
| 2 | C1-S2-C5-C6 64°; C7-C8-C9-C10 -118°; S2 on C5 equatorial; C9 on C8 equatorial | 0.011 |
| 3 | C1-S2-C5-C6 -177°; C7-C8-C9-C10 53° | 0.259 |
| 4 | C1-S2-C5-C6 -165°; C7-C8-C9-C10 -119° | 0.273 |